Deprotonation enthalpies of CC(=O)CCCCNC(C)=O, calculated (gas phase, 298.15 K, ±2 kJ/mol):

{"ion_formed": "CC(=O)[CH-]CCCNC(C)=O", "atom": "C", "deprotonation_enthalpy_kj_per_mol": 1452.7}
{"ion_formed": "[CH2-]C(=O)CCCCNC(C)=O", "atom": "C", "deprotonation_enthalpy_kj_per_mol": 1463.2}
{"ion_formed": "CC(=O)CCCC[N-]C(C)=O", "atom": "N", "deprotonation_enthalpy_kj_per_mol": 1475.2}
{"ion_formed": "[CH2-]C(=O)NCCCCC(C)=O", "atom": "C", "deprotonation_enthalpy_kj_per_mol": 1540.1}